Effects of one substituent (calculated, gas phase, 298.15 K, ±0.5 kcal/mol)

**Deprotonation enthalpy**

| substituent | molecule | product | deprotonation enthalpy (kcal/mol) |
| --- | --- | --- | --- |
| nitro | NC(=O)c1cc([N+](=O)[O-])[nH]n1 | NC(=O)c1cc([N+](=O)[O-])[n-]n1 | 321.9 |
| cyano | N#Cc1cc(C(N)=O)n[nH]1 | N#Cc1cc(C(N)=O)n[n-]1 | 323.0 |
| methylsulfonyl | CS(=O)(=O)c1cc(C(N)=O)n[nH]1 | CS(=O)(=O)c1cc(C(N)=O)n[n-]1 | 324.3 |
| bromo | NC(=O)c1cc(Br)[nH]n1 | NC(=O)c1cc(Br)[n-]n1 | 331.2 |
| chloro | NC(=O)c1cc(Cl)[nH]n1 | NC(=O)c1cc(Cl)[n-]n1 | 331.7 |
| acetyl | CC(=O)c1cc(C(N)=O)n[nH]1 | CC(=O)c1cc(C(N)=O)n[n-]1 | 332.1 |
| carboxy | NC(=O)c1cc(C(=O)O)[nH]n1 | NC(=O)c1cc(C(=O)O)[n-]n1 | 332.5 |
| acetoxy | CC(=O)Oc1cc(C(N)=O)n[nH]1 | CC(=O)Oc1cc(C(N)=O)n[n-]1 | 332.5 |
| methoxycarbonyl | COC(=O)c1cc(C(N)=O)n[nH]1 | COC(=O)c1cc(C(N)=O)n[n-]1 | 334.6 |
| hydroxymethyl | NC(=O)c1cc(CO)[nH]n1 | NC(=O)c1cc(CO)[n-]n1 | 335.3 |
| phenyl | NC(=O)c1cc(-c2ccccc2)[nH]n1 | NC(=O)c1cc(-c2ccccc2)[n-]n1 | 335.3 |
| vinyl | C=Cc1cc(C(N)=O)n[nH]1 | C=Cc1cc(C(N)=O)n[n-]1 | 337.5 |
| benzyl | NC(=O)c1cc(Cc2ccccc2)[nH]n1 | NC(=O)c1cc(Cc2ccccc2)[n-]n1 | 339.3 |
| aminomethyl | NCc1cc(C(N)=O)n[nH]1 | NCc1cc(C(N)=O)n[n-]1 | 340.3 |
| dimethylamino | CN(C)c1cc(C(N)=O)n[nH]1 | CN(C)c1cc(C(N)=O)n[n-]1 | 340.5 |
| isopropyl | CC(C)c1cc(C(N)=O)n[nH]1 | CC(C)c1cc(C(N)=O)n[n-]1 | 341.2 |
| cyclopropyl | NC(=O)c1cc(C2CC2)[nH]n1 | NC(=O)c1cc(C2CC2)[n-]n1 | 341.3 |
| H | NC(=O)c1cc[nH]n1 | NC(=O)c1cc[n-]n1 | 341.5 |
| ethyl | CCc1cc(C(N)=O)n[nH]1 | CCc1cc(C(N)=O)n[n-]1 | 341.8 |
| methyl | Cc1cc(C(N)=O)n[nH]1 | Cc1cc(C(N)=O)n[n-]1 | 342.7 |

| substituent | molecule | product | deprotonation enthalpy (kcal/mol) |
| --- | --- | --- | --- |
| nitro | O=[N+]([O-])CSCS | O=[N+]([O-])[CH-]SCS | 340.7 |
| formyl | O=CCSCS | O=C[CH-]SCS | 344.8 |
| methylsulfonyl | CS(=O)(=O)CSCS | CS(=O)(=O)[CH-]SCS | 349.0 |
| carboxy | O=C(O)CSCS | O=C(O)[CH-]SCS | 350.5 |
| cyano | N#CCSCS | N#C[CH-]SCS | 352.1 |
| acetyl | CC(=O)CSCS | CC(=O)[CH-]SCS | 352.2 |
| methoxycarbonyl | COC(=O)CSCS | COC(=O)[CH-]SCS | 352.5 |
| carbamoyl | NC(=O)CSCS | NC(=O)[CH-]SCS | 356.8 |

**Imine formation with methylamine with CN**

| substituent | molecule | product | reaction enthalpy (kcal/mol) |
| --- | --- | --- | --- |
| carbamoyl | NC(=O)CC(=O)CC1CCC1 | CN=C(CC(N)=O)CC1CCC1 + O | -0.8 |
| hydroxy | O=C(CO)CC1CCC1 | CN=C(CO)CC1CCC1 + O | -0.1 |
| methoxy | COCC(=O)CC1CCC1 | CN=C(COC)CC1CCC1 + O | 0.0 |
| H | CC(=O)CC1CCC1 | CN=C(C)CC1CCC1 + O | 0.1 |
| difluoromethyl | O=C(CC(F)F)CC1CCC1 | CN=C(CC(F)F)CC1CCC1 + O | 0.5 |
| 4-methylphenyl | Cc1ccc(CC(=O)CC2CCC2)cc1 | CN=C(Cc1ccc(C)cc1)CC1CCC1 + O | 0.8 |